# Computed conformers of C[Si](C)(C)N[C@@]12CCC[C@]13NCS[C@]3(NO)C2 (isolated molecules, atoms numbered as in the SMILES, hydrogens last, ±0.1 kcal/mol)

conformer: shape, energy above the lowest (kcal/mol)
1: C1-Si2-N5-C6 34°; Si2-N5-C6-C7 57°; S13-C14-N15-O16 54°; C14-N15-O16-H38 -45°, 0.00
2: C1-Si2-N5-C6 34°; Si2-N5-C6-C7 58°; S13-C14-N15-O16 54°; C14-N15-O16-H38 -45°, 1.38
3: C1-Si2-N5-C6 -90°; Si2-N5-C6-C7 58°; S13-C14-N15-O16 -60°; C14-N15-O16-H38 -125°, 1.44
4: C1-Si2-N5-C6 99°; Si2-N5-C6-C7 92°; S13-C14-N15-O16 72°; C14-N15-O16-H38 -101°, 2.84
5: C1-Si2-N5-C6 152°; Si2-N5-C6-C7 70°; S13-C14-N15-O16 75°; C14-N15-O16-H38 -104°, 3.99